Proton affinities (calculated, gas phase, 298.15 K, ±0.6 kcal/mol)

C=CCC(O)(C#N)CC

ion formed,atom,proton affinity (kcal/mol)
C=CCC(O)(C#[NH+])CC,N,190.9
C=CCC([OH2+])(C#N)CC,O,181.6

c1ccc(Oc2cccc(C3CO3)c2)cc1

ion formed,atom,proton affinity (kcal/mol)
c1ccc([OH+]c2cccc(C3CO3)c2)cc1,O,188.5

O=C(O)c1cccnc1-c1ccccc1

ion formed,atom,proton affinity (kcal/mol)
O=C(O)c1ccc[nH+]c1-c1ccccc1,N,225.1
OC(=[OH+])c1cccnc1-c1ccccc1,O,204.8